**Electron affinities of radicals (computed, isolated molecules, 298.15 K, ±2 kJ/mol)**

| radical | anion | electron affinity (kJ/mol) |
| --- | --- | --- |
| C=CCCOC(=O)C=C[N]C(C)=O | C=CCCOC(=O)C=C[N-]C(C)=O | 299 |
| [CH2]C(=O)NC=CC(=O)OCCC=C | C=CCCOC(=O)C=CNC([CH2-])=O | 224 |
| CC(C)[CH]C(=O)Cc1ccc(F)cc1 | CC(C)[CH-]C(=O)Cc1ccc(F)cc1 | 200 |
| CC(C)CC(=O)[CH]c1ccc(F)cc1 | CC(C)CC(=O)[CH-]c1ccc(F)cc1 | 215 |
| CC(=O)N[CH]C(=O)S | CC(=O)N[CH-]C(=O)S | 201 |
| CC(=O)NCC(=O)[S] | CC(=O)NCC(=O)[S-] | 330 |
| CSC1CCC([O])CC1 | CSC1CCC([O-])CC1 | 208 |
| [NH]C(=O)c1ccc(Cl)o1 | [NH-]C(=O)c1ccc(Cl)o1 | 309 |
| CSc1cccc(OC[S])c1 | CSc1cccc(OC[S-])c1 | 249 |